Computed positions (Å) and forces (eV/Å, ±0.009), a distorted molecule. Atoms in the order of the SMILES, hydrogens last

C[C@H](CC(N)=O)OC(=O)CC(F)(F)F:

Energy above the relaxed shape: 4.822 eV

atom x y z Fx Fy Fz
C1 -0.373 1.968 0.854 -3.126 -0.072 -2.167
C2 0.340 1.146 -0.181 2.509 9.136 -5.960
C3 -0.331 1.406 -1.724 1.913 0.346 2.721
C4 -1.758 0.931 -1.703 3.356 11.374 -4.018
N5 -1.816 -0.210 -1.369 -3.199 -11.521 3.138
O6 -2.646 1.720 -2.034 -0.467 -0.872 0.320
O7 0.646 -0.115 0.023 -4.315 -1.670 -3.086
C8 1.601 -0.383 0.737 6.327 -2.180 6.840
O9 2.307 0.388 1.390 -1.024 -0.561 -1.509
C10 1.765 -1.900 1.011 -4.157 3.050 1.294
C11 0.374 -2.573 1.127 3.550 -0.540 3.154
F12 0.670 -3.797 1.701 -0.869 0.388 -0.953
F13 -0.386 -1.955 2.006 -0.978 0.371 -0.011
F14 -0.234 -2.730 0.001 -0.965 -0.347 -1.128
H15 0.264 2.011 1.687 -0.010 -0.084 1.702
H16 -0.619 3.088 0.487 0.709 -2.856 0.569
H17 -1.412 1.363 0.877 1.969 1.677 1.124
H18 1.552 1.859 -0.500 -3.186 -2.183 1.291
H19 0.430 0.892 -2.326 -0.844 -0.122 -0.410
H20 -0.305 2.488 -1.942 0.130 -0.607 0.328
H21 -2.784 -0.511 -1.437 0.256 -0.992 0.508
H22 -1.082 -0.830 -1.007 -0.727 0.779 -0.566
H23 2.361 -2.066 1.855 0.593 -0.174 1.101
H24 2.098 -2.332 0.203 2.555 -2.340 -4.280